Ladder of single atoms of Cl, Na and O, Na5Cl5O6, calculated:

Start (Å):
O 0.04 -0.10 -0.04
Cl 0.08 3.73 0.04
O -0.00 5.45 -0.11
Na 0.00 7.23 -0.03
Cl -0.11 9.05 0.12
O -0.03 10.89 0.05
Na 3.92 0.03 0.03
Cl 3.92 1.87 -0.03
O 3.86 3.65 0.10
Na 3.84 5.53 0.05
Cl 3.77 7.33 0.01
O 3.78 9.04 0.08
Na 3.83 10.90 -0.02
Cl 1.96 2.09 0.06
O 2.00 5.83 0.08
Na 1.86 9.27 0.05

Relaxed: Na5Cl5O6
Energy released: 2174 kJ/mol, ±2%

Heated to 2200 K, 1.5 ps at each temperature: Na5Cl4O5 and ClO

Pair of linked rings of single atoms of C and N, C12N12:

Start (Å):
N 2.72 0.10 -0.02
C 2.35 1.28 0.03
N 1.30 2.23 0.01
C 0.07 2.61 -0.05
N -1.46 2.38 0.03
C -2.25 1.33 0.03
N -2.67 0.01 0.02
C -2.36 -1.31 0.02
N -1.44 -2.39 -0.01
C -0.00 -2.60 -0.10
N 1.37 -2.19 -0.06
C 2.20 -1.31 -0.08
N 5.61 0.06 -0.04
C 5.13 0.01 1.31
N 4.15 0.05 2.24
C 2.90 0.01 2.62
N 1.39 0.14 2.38
C 0.58 0.01 1.29
N 0.27 0.00 0.02
C 0.47 -0.00 -1.20
N 1.35 0.04 -2.57
C 2.70 0.01 -2.65
N 4.10 0.03 -2.30
C 5.09 -0.01 -1.38

Relaxed: C12N12
Energy released: 28.4 eV, ±2%

Heated to 2200 K, 1.5 ps at each temperature: C10N10 and C2N2